Isomers, computed (gas phase, 298.15 K):

C8H14N4O5 (±0.03 eV)

| isomer | enthalpy above the lowest of these (eV) |
| --- | --- |
| CO[C@]1([C@H](N)CO)C[C@H](Oc2nnon2)CO1 | 0.162 |
| O=C(N[C@H]1C[C@H]([N+](=O)[O-])NCN1)[C@H](O)[C@@H]1CO1 | 0.000 |

C7H10N2O (±0.009 eV)

| isomer | enthalpy above the lowest of these (eV) |
| --- | --- |
| CC(=O)NC/C=C\CC#N | 0.008 |
| CC(=O)NC/C=C/CC#N | 0.000 |

C17H12N2O2 (±0.04 eV)

| isomer | enthalpy above the lowest of these (eV) |
| --- | --- |
| c1ccc(OCc2ccc3c(ccc4nonc43)c2)cc1 | 1.335 |
| O=C(O[C@H]1Cc2ccccc21)c1cncc2ccncc12 | 0.000 |